Heats of reaction, computed (isolated molecules, 298.15 K, ±4 kJ/mol)

| reaction | heat of reaction (kJ/mol) |
| --- | --- |
| propene (C=CC) + CC(=O)OCc1ccc(C#N)cc1 = C=CC(OC(C)=O)c1ccc(C#N)cc1 + methane (C) | -19.4 |
| C=CC(Cl)(OC(C)=O)c1ccc(C#N)cc1 + hydrogen chloride (Cl) = C=CC(OC(C)=O)c1ccc(C#N)cc1 + chlorine (ClCl) | 107.6 |
| CC(C)c1cc([N+](=O)[O-])ncc1C(C)(C)C + water (O) = CC(C)c1ccncc1C(C)(C)C + nitric acid (O[N+](=O)[O-]) | 126.5 |
| CC(C)c1c([N+](=O)[O-])cncc1C(C)(C)C + water (O) = CC(C)c1ccncc1C(C)(C)C + nitric acid (O[N+](=O)[O-]) | 92.8 |
| 2-propargylfuran (C#CCc1ccco1) + Cc1ccncc1 = C(#Cc1ccncc1)Cc1ccco1 + methane (C) | -32.8 |
| Clc1cc(C#CCc2ccco2)ccn1 + hydrogen chloride (Cl) = C(#Cc1ccncc1)Cc1ccco1 + chlorine (ClCl) | 128.0 |
| Nc1snnc1Cl + 2 water (O) = O=[N+]([O-])c1snnc1Cl + 3 hydrogen ([H][H]) | 512.2 |
| COc1ccc(CC(=O)C(Cl)CC(C)C)cc1 = COc1ccc(CC(=O)C=CC(C)C)cc1 + hydrogen chloride (Cl) | 49.7 |
| COc1ccc(CC(O)C=CC(C)C)cc1 = COc1ccc(CC(=O)C=CC(C)C)cc1 + hydrogen ([H][H]) | 53.5 |
| [N-]=[N+]=CCC(CC(=O)O)=NO + water (O) = [N-]=[N+]=CCC(=O)CC(=O)O + hydroxylamine (NO) | 49.0 |
| N#CC(O)(CC=[N+]=[N-])CC(=O)O = [N-]=[N+]=CCC(=O)CC(=O)O + hydrogen cyanide (C#N) | 61.5 |